**Bonds broken and formed, calculated (isolated molecules, 298.15 K, bond dissociation enthalpies in kJ/mol, from a machine-learned potential, ±3 kJ/mol)**

O=C(Oc1ccncc1)c1ccnnn1 + hydrogen sulfide (S) -> Sc1ccncc1 + O=C(O)c1ccnnn1
Broken: C-O in O=C(Oc1ccncc1)c1ccnnn1 424.7, S-H in hydrogen sulfide (S) 380.5
Formed: C-S in Sc1ccncc1 366.7, O-H in O=C(O)c1ccnnn1 477.7
ΔH = 805.2 - 844.4 = -39.2 kJ/mol